A relaxed molecule: calculated positions (Å); atoms in the order of the SMILES, hydrogens last

# C[S@](=O)[C@H]1CC[C@@H]1[Si](C)(C)C

C1: at (-0.800, -2.833, 2.467)
S2: at (0.022, -2.431, 0.920)
O3: at (1.461, -2.744, 1.113)
C4: at (-0.141, -0.642, 1.080)
C5: at (0.611, 0.038, 2.239)
C6: at (1.064, 1.128, 1.245)
C7: at (0.716, 0.168, 0.070)
Si8: at (-0.066, 0.824, -1.500)
C9: at (-0.466, -0.616, -2.620)
C10: at (-1.639, 1.741, -1.067)
C11: at (1.133, 1.992, -2.329)
H12: at (-1.836, -2.498, 2.424)
H13: at (-0.263, -2.350, 3.280)
H14: at (-0.759, -3.912, 2.580)
H15: at (-1.208, -0.408, 1.040)
H16: at (1.450, -0.586, 2.545)
H17: at (0.030, 0.340, 3.109)
H18: at (0.405, 1.996, 1.273)
H19: at (2.096, 1.464, 1.316)
H20: at (1.603, -0.431, -0.164)
H21: at (-0.941, -0.281, -3.544)
H22: at (-1.144, -1.319, -2.133)
H23: at (0.438, -1.163, -2.887)
H24: at (-1.446, 2.575, -0.391)
H25: at (-2.103, 2.147, -1.967)
H26: at (-2.370, 1.085, -0.590)
H27: at (2.061, 1.483, -2.588)
H28: at (1.381, 2.827, -1.673)
H29: at (0.710, 2.405, -3.246)